## Conformers of C=C(CO/C=C\CCl)[N+](=O)[O-] (calculated, isolated molecules, atoms numbered as in the SMILES, hydrogens last, ±0.004 eV)

conformer: shape | ΔE (eV)
1: C1-C2-C3-O4 -2°; C2-C3-O4-C5 -82°; C3-O4-C5-C6 160°; C5-C6-C7-Cl8 -99°; C1-C2-N9-O10 1° | 0.000
2: C1-C2-C3-O4 2°; C2-C3-O4-C5 81°; C3-O4-C5-C6 -171°; C5-C6-C7-Cl8 -112°; C1-C2-N9-O10 -2° | 0.055
3: C1-C2-C3-O4 0°; C2-C3-O4-C5 -179°; C3-O4-C5-C6 -164°; C5-C6-C7-Cl8 116°; C1-C2-N9-O10 -1° | 0.067
4: C1-C2-C3-O4 110°; C2-C3-O4-C5 -75°; C3-O4-C5-C6 150°; C5-C6-C7-Cl8 -118°; C1-C2-N9-O10 -9° | 0.110